Calculated isomers of C9H19NO2SSi (gas phase, 298.15 K, ±3 kJ/mol)

isomer,relative enthalpy (kJ/mol)
C[Si](C)(C)[C@@H]1CCCO[C@@H]1SC(N)=O,0.0
C[Si](C)(CS)[C@@H]1CCOC[C@@H]1/C=N/O,236.5